# Reaction enthalpies from bond strengths (computed, isolated molecules, 298.15 K, bond dissociation enthalpies in kJ/mol, from a machine-learned potential, ±3 kJ/mol)

CCC(Cc1ccc(C#N)cc1)=NO + O -> OO + CCC(=N)Cc1ccc(C#N)cc1; broken O-N in CCC(Cc1ccc(C#N)cc1)=NO 259.8, O-H in O 496.4; formed O-O in OO 209.5, N-H in CCC(=N)Cc1ccc(C#N)cc1 380.7; ΔH 756.2 - 590.2 = 166.0 kJ/mol